**Geometry, computed (isolated molecules, Å, at the energy minimum)**

26
C8H13BO4
H -1.225 2.429 -1.795
H 1.405 -0.194 -2.406
H -1.206 0.854 3.184
H -1.953 -1.714 -2.889
O 1.256 1.732 4.603
H 1.572 -1.442 -1.146
H -0.825 -1.339 -0.685
O -1.123 1.525 -2.110
C -0.774 0.733 -1.074
C 0.922 -1.040 -1.918
H 0.781 -2.078 -3.926
H -1.019 -0.379 -3.596
H 1.187 -0.866 2.823
H -0.400 2.272 2.558
C -1.006 -1.181 -2.862
C -0.523 -0.671 -1.486
H 1.966 1.396 5.156
H -0.868 2.290 0.330
B 0.906 0.824 3.649
C -0.255 0.476 1.353
O 0.100 -0.702 1.306
H 0.173 -2.997 -2.536
O 1.555 -0.360 3.566
C 0.300 -2.000 -2.954
C -0.653 1.239 0.177
C -0.294 1.196 2.679

Structure: O=C(/C=C(/O)C1CCC1)CB(O)O